Conformers (computed, isolated molecules, atoms numbered as in the SMILES, hydrogens last, from a machine-learned potential, ±0.004 eV):

CP(C)[C@@H](C=O)/C=C/[C@@H]1CO1:

conformer,shape,ΔE (eV)
1,C1-P2-C4-C5 -82°; P2-C4-C5-O6 104°; P2-C4-C7-C8 98°; C7-C8-C9-C10 73°,0.000
2,C1-P2-C4-C5 -45°; P2-C4-C5-O6 -89°; P2-C4-C7-C8 106°; C7-C8-C9-C10 70°,0.021
3,C1-P2-C4-C5 -64°; P2-C4-C5-O6 89°; P2-C4-C7-C8 92°; C7-C8-C9-C10 73°,0.029
4,C1-P2-C4-C5 -83°; P2-C4-C5-O6 104°; P2-C4-C7-C8 97°; C7-C8-C9-C10 -39°,0.046
5,C1-P2-C4-C5 69°; P2-C4-C5-O6 -3°; P2-C4-C7-C8 120°; C7-C8-C9-C10 70°,0.087

CP(C)[C@@H](C=O)/C=C\[C@H]1CO1:

conformer,shape,ΔE (eV)
1,C1-P2-C4-C5 177°; P2-C4-C5-O6 104°; P2-C4-C7-C8 95°; C7-C8-C9-C10 162°,0.000
2,C1-P2-C4-C5 -77°; P2-C4-C5-O6 107°; P2-C4-C7-C8 108°; C7-C8-C9-C10 -95°,0.036
3,C1-P2-C4-C5 -58°; P2-C4-C5-O6 92°; P2-C4-C7-C8 88°; C7-C8-C9-C10 -72°,0.041
4,C1-P2-C4-C5 52°; P2-C4-C5-O6 -89°; P2-C4-C7-C8 86°; C7-C8-C9-C10 74°,0.127

CP(C)[C@@H](C=O)/C=C\CC#N:

conformer,shape,ΔE (eV)
1,C1-P2-C4-C5 -80°; P2-C4-C5-O6 104°; P2-C4-C7-C8 99°; C7-C8-C9-C10 -121°,0.000
2,C1-P2-C4-C5 41°; P2-C4-C5-O6 91°; P2-C4-C7-C8 78°; C7-C8-C9-C10 113°,0.017
3,C1-P2-C4-C5 72°; P2-C4-C5-O6 -99°; P2-C4-C7-C8 113°; C7-C8-C9-C10 -110°,0.026
4,C1-P2-C4-C5 -80°; P2-C4-C5-O6 103°; P2-C4-C7-C8 98°; C7-C8-C9-C10 121°,0.030

CP(C)[C@@H](C=O)/C=C/CN:

conformer,shape,ΔE (eV)
1,C1-P2-C4-C5 175°; P2-C4-C5-O6 104°; P2-C4-C7-C8 99°; C7-C8-C9-N10 -121°; C8-C9-N10-H23 66°,0.000
2,C1-P2-C4-C5 175°; P2-C4-C5-O6 105°; P2-C4-C7-C8 98°; C7-C8-C9-N10 122°; C8-C9-N10-H23 174°,0.003
3,C1-P2-C4-C5 -82°; P2-C4-C5-O6 105°; P2-C4-C7-C8 102°; C7-C8-C9-N10 -1°; C8-C9-N10-H23 -65°,0.009
4,C1-P2-C4-C5 170°; P2-C4-C5-O6 -98°; P2-C4-C7-C8 113°; C7-C8-C9-N10 5°; C8-C9-N10-H23 -174°,0.038
5,C1-P2-C4-C5 38°; P2-C4-C5-O6 91°; P2-C4-C7-C8 91°; C7-C8-C9-N10 1°; C8-C9-N10-H23 60°,0.040